## Torsional energies (calculated, isolated molecules, the rest relaxed at each angle, atoms numbered as in the SMILES, hydrogens last, ±0.1 kcal/mol)

### C#C[C@@H]1CC[C@@H](c2ccc(OC)cc2)C1=O

C9-C10-O11-C12 angle (degrees)	relative energy (kcal/mol)
-120	3.1
-60	2.9
0	0.0
60	2.8
120	2.9
180	0.3

### C=C(O)CCl

C1-C2-C4-Cl5 angle (degrees)	relative energy (kcal/mol)
-120	0.0
-60	2.1
0	0.0
60	2.1
120	0.0
180	4.7

### O=[N+]([O-])c1ccc(C2C=CNC=C2)cc1

O1-N2-C4-C5 angle (degrees)	relative energy (kcal/mol)
-120	3.7
-60	3.7
0	0.0
60	3.7
120	3.7
180	0.0